## Enthalpies of isomers, calculated (gas phase, 298.15 K)

### C17H22ClNO4 (±1.4 kJ/mol)

isomer: enthalpy above the lowest of these (kJ/mol)
C#C/C(=C/[C@@H]1CCCOCOC1)n1ccc(Cl)c1OCCCO: 0.0
C#C/C(=C\[C@@H]1CCCOCOC1)n1ccc(Cl)c1OCCCO: 0.9

### C11H20S (±2 kJ/mol)

C[C@@H]1SCC[C@@H]2CCCCC[C@@H]21: 0.0
C1CC[C@@H]2CCCSC[C@@H]2CC1: 21.7
C[C@@H]1CCCC[C@H]2SCCC[C@H]12: 2.8
C1CC[C@@H]2CCSCCC[C@@H]2C1: 13.6
C1CCC[C@@H]2CSCC[C@@H]2CC1: 21.2

### C10H13NOS (±1 kJ/mol)

CCc1cc(SC)ccc1/C=N/O: 0.0
CCc1cc(SC)ccc1/C=N\O: 9.8

### C12H19BN2O4 (±3 kJ/mol)

C#CCN[C@@H]1C[C@@H]2CC[C@@H](B(O)O)[C@@H]2N[C@H]1C(=O)O: 0.0
CC[C@@]1(/C=N/c2cocn2)CCC[C@@]1(OC)B(O)O: 13.9
N[C@@]1(COc2ccccc2B(O)O)CC[C@H](NO)C1: 8.6

### C4H7NO (±0.7 kJ/mol)

C/N=C\C(C)=O: 28.5
C/N=C/C(C)=O: 0.0

### C8H15NO4S (±1 kJ/mol)

CS(=O)(=O)[C@@H]1CCO[C@@H](/C=N/O)CC1: 0.3
CS(=O)(=O)[C@@H]1CCO[C@H](/C=N\O)CC1: 1.9
CS(=O)(=O)[C@@H]1CCO[C@@H](/C=N\O)CC1: 0.0
CS(=O)(=O)[C@@H]1CCO[C@H](/C=N/O)CC1: 4.2

### C5H9NO3S (±0.8 kJ/mol)

C=C[C@@H](N[S@@](C)=O)C(=O)O: 7.4
C=C[C@@H](N[S@](C)=O)C(=O)O: 0.0

### C11H19F3N2O4SSi (±1.3 kJ/mol)

COC(=O)[C@@H](NO)[Si@@](C)(C/C=N/O)[C@H]1CS[C@@H](C(F)(F)F)C1: 5.3
COC(=O)[C@@H](NO)[Si@@](C)(C/C=N/O)[C@@H]1CS[C@@H](C(F)(F)F)C1: 0.0
COC(=O)[C@@H](NO)[Si@@](C)(C/C=N/O)[C@@H]1CS[C@H](C(F)(F)F)C1: 1.2
COC(=O)[C@@H](NO)[Si@@](C)(C/C=N/O)[C@H]1CS[C@H](C(F)(F)F)C1: 2.2